**Computed reaction enthalpies from bond strengths (gas phase, 298.15 K, bond dissociation enthalpies in kJ/mol, ±2 kJ/mol)**

C=CC(N)C(=O)NCF + Br -> NBr + C=CCC(=O)NCF
Broken: N-C in C=CC(N)C(=O)NCF 293.0, Br-H in Br 364.7
Formed: N-Br in NBr 217.8, C-H in C=CCC(=O)NCF 344.7
ΔH = 657.7 - 562.5 = 95.2 kJ/mol

N#Cc1cccc(NCS)c1 + Cl -> N#Cc1cccc(NC(S)Cl)c1 + [H][H]
Broken: C-H in N#Cc1cccc(NCS)c1 374.4, Cl-H in Cl 431.1
Formed: C-Cl in N#Cc1cccc(NC(S)Cl)c1 306.0, H-H in [H][H] 435.4
ΔH = 805.5 - 741.4 = 64.1 kJ/mol